Geometry and vibrations of C#C[C@@]12CCCC[C@@H]1CCCC[C@@H]2OC, C14H22O (computed, gas phase, Å, at the energy minimum)

37
C#C[C@@]12CCCC[C@@H]1CCCC[C@@H]2OC
C 2.7147 1.7553 0.5155
C 1.6911 1.1195 0.4508
C 0.4619 0.3134 0.3388
C -0.2459 0.3061 1.7085
C -0.6755 1.7076 2.1334
C -1.5186 2.3995 1.0672
C -0.7970 2.3997 -0.2778
C -0.4561 0.9745 -0.7335
C -1.7560 0.2035 -1.0137
C -1.6839 -0.8508 -2.1129
C -0.5356 -1.8531 -1.9686
C -0.0890 -2.1076 -0.5300
C 0.9539 -1.1007 -0.0526
O 1.6480 -1.6159 1.0748
C 2.7789 -2.3753 0.7183
H 3.6117 2.3193 0.5821
H 0.4309 -0.1235 2.4433
H -1.1167 -0.3504 1.6567
H -1.2252 1.6488 3.0740
H 0.2187 2.3056 2.3237
H -2.4812 1.8902 0.9709
H -1.7375 3.4246 1.3697
H -1.4159 2.8737 -1.0421
H 0.1192 2.9863 -0.1937
H 0.1164 1.0413 -1.6648
H -2.1266 -0.2554 -0.0977
H -2.5210 0.9291 -1.3007
H -1.6067 -0.3558 -3.0832
H -2.6346 -1.3881 -2.1197
H -0.8288 -2.7950 -2.4331
H 0.3323 -1.5012 -2.5320
H 0.3911 -3.0859 -0.4744
H -0.9345 -2.1449 0.1588
H 1.6713 -0.9626 -0.8723
H 3.2047 -2.7686 1.6374
H 2.5197 -3.2130 0.0638
H 3.5218 -1.7504 0.2149

Frequencies (harmonic, cm-1): 64, 79, 101, 139, 153, 161, 172, 197, 222, 263, 293, 313, 325, 337, 374, 412, 424, 463, 494, 513, 526, 542, 580, 636, 642, 666, 698, 761, 817, 836, 851, 882, 900, 916, 949, 964, 976, 997, 1012, 1032, 1055, 1075, 1089, 1097, 1127, 1142, 1146, 1154, 1161, 1187, 1196, 1211, 1225, 1245, 1249, 1263, 1288, 1301, 1307, 1331, 1346, 1351, 1368, 1381, 1381, 1389, 1391, 1394, 1400, 1410, 1414, 1480, 1483, 1491, 1492, 1495, 1501, 1504, 1510, 1512, 1514, 1519, 2157, 2979, 2997, 3013, 3024, 3028, 3030, 3035, 3038, 3042, 3046, 3050, 3055, 3062, 3073, 3080, 3082, 3087, 3089, 3099, 3121, 3134, 3460
Zero-point energy: 879 kJ/mol
Entropy at 298.15 K (vibrations below 60 cm^-1 counted as 60): 493.2 J/(mol K)
Rotational constants (GHz): 0.741, 0.614, 0.423